## Conformers, computed (isolated molecules, atoms numbered as in the SMILES, hydrogens last, machine-learned potential, ±0.4 kJ/mol)

### CS(=O)(=O)[C@@H]1CC[C@@H]1c1ccccc1

conformer: shape | ΔE (kJ/mol)
- 1: C1-S2-C5-C6 171°; C7-C8-C9-C10 -23° | 0.0
- 2: C1-S2-C5-C6 50°; C7-C8-C9-C10 172° | 7.6
- 3: C1-S2-C5-C6 -73°; C7-C8-C9-C10 156° | 10.5
- 4: C1-S2-C5-C6 61°; C7-C8-C9-C10 18° | 10.8

### CS(=O)(=O)[C@@H]1CC[C@@H]1c1cccs1

- 1: C1-S2-C5-C6 170°; C7-C8-C9-C10 -26° | 0.0
- 2: C1-S2-C5-C6 169°; C7-C8-C9-C10 155° | 4.5
- 3: C1-S2-C5-C6 48°; C7-C8-C9-C10 174° | 8.1
- 4: C1-S2-C5-C6 -74°; C7-C8-C9-C10 -25° | 11.1
- 5: C1-S2-C5-C6 160°; C7-C8-C9-C10 -42° | 13.9

### C[S@@](=O)C1CCC1

conformer: shape; ΔE (kJ/mol)
- 1: C1-S2-C4-C5 -66°; 0.0
- 2: C1-S2-C4-C5 -172°; 4.6
- 3: C1-S2-C4-C5 52°; 12.9
- 4: C1-S2-C4-C5 -49°; 14.6

### C[S@@](=O)[C@@H]1CC[C@@H]1B(O)O

conformer: shape | ΔE (kJ/mol)
- 1: C1-S2-C4-C5 -68°; C6-C7-B8-O9 -56°; C7-B8-O9-H20 -7°; C7-B8-O10-H21 -177°; hydrogen bond O9-H···O3 1.83 Å | 0.0
- 2: C1-S2-C4-C5 55°; C6-C7-B8-O9 -129°; C7-B8-O9-H20 5°; C7-B8-O10-H21 178°; hydrogen bond O9-H···O3 1.73 Å | 0.1
- 3: C1-S2-C4-C5 -68°; C6-C7-B8-O9 -57°; C7-B8-O9-H20 -6°; C7-B8-O10-H21 3°; hydrogen bond O9-H···O3 1.85 Å | 14.2

### C[S@@](=O)[C@H]1CC[C@H]1B(O)O

- 1: C1-S2-C4-C5 -175°; C6-C7-B8-O9 -163°; C7-B8-O9-H20 180°; C7-B8-O10-H21 19° | 0.0
- 2: C1-S2-C4-C5 -174°; C6-C7-B8-O9 -163°; C7-B8-O9-H20 -177°; C7-B8-O10-H21 177° | 4.2
- 3: C1-S2-C4-C5 178°; C6-C7-B8-O9 -152°; C7-B8-O9-H20 -13°; C7-B8-O10-H21 -180° | 7.6

### C[S@@](=O)[C@@H]1CC[C@@H]1C(C)(C)C

- 1: C1-S2-C4-C5 -79°; C6-C7-C8-C9 72° | 0.0
- 2: C1-S2-C4-C5 -164°; C6-C7-C8-C9 -172° | 7.6
- 3: C1-S2-C4-C5 47°; C6-C7-C8-C9 -55° | 18.5